# Enthalpies of isomers, calculated (gas phase, 298.15 K)

## C16H15FO (±0.3 kcal/mol)

isomer: enthalpy above the lowest of these (kcal/mol)
COc1ccc(C/C=C\c2ccc(F)cc2)cc1: 1.7
COc1ccc(C/C=C/c2ccc(F)cc2)cc1: 0.0

## C9H7BrClNO (±0.6 kcal/mol)

CNc1cc2c(Cl)occ2cc1Br: 16.4
N#C[C@](O)(CBr)c1ccc(Cl)cc1: 0.0

## C17H21N3O3 (±1 kcal/mol)

CCO[C@H]1CCCC[C@H]1C#Cc1cnc(OC(=O)[C@H]2CN2)nc1: 44.8
NC(=O)c1c(CO)ccnc1C#C[C@H]1COCC[C@@H]2CCN[C@H]21: 23.7
CC(=O)c1nnc2c(c1OC(=O)[C@H]1C[C@@H]3CCN[C@@H]3C1)CCC2: 0.0

## C11H12N2O3 (±0.7 kcal/mol)

C=C(N)CO/C=C\c1ccc([N+](=O)[O-])cc1: 104.5
O=[N+]([O-])c1ccc(/N=C/C=C/CCO)cc1: 100.3
Nc1ccc(/C=N/OC(=O)C[C@H]2CO2)cc1: 71.9
COC(=O)[C@]1(C=O)CCCc2ccnnc21: 37.9
NC(=O)CC(=O)C(=O)Cc1ccc(N)cc1: 4.7
NC(=O)/C(O)=C/C(=O)Cc1ccc(N)cc1: 0.0

## C10H20ClNO4Si (±0.3 kcal/mol)

CO[C@H]1O[C@H](Cl)[C@@H]([Si](C)(C)C)[C@H]1OCC(N)=O: 2.8
CO[C@H]1O[C@H](Cl)[C@H]([Si](C)(C)C)[C@H]1OCC(N)=O: 1.8
CO[C@H]1O[C@H](Cl)[C@H]([Si](C)(C)C)[C@@H]1OCC(N)=O: 0.9
CO[C@H]1O[C@@H](Cl)[C@H]([Si](C)(C)C)[C@@H]1OCC(N)=O: 0.0

## C13H15F3 (±0.3 kcal/mol)

FC(F)(F)[C@@H]1CC[C@H](c2ccccc2)CC1: 2.1
FC(F)(F)[C@@H]1CC[C@@H](c2ccccc2)CC1: 0.0

## C9H19NO2S (±0.2 kcal/mol)

CO[C@H]1SC[C@H](CCO)C[C@H]1CN: 3.2
CO[C@H]1SC[C@H](CCO)C[C@@H]1CN: 2.6
CO[C@H]1SC[C@@H](CCO)C[C@@H]1CN: 0.6
CO[C@H]1SC[C@@H](CCO)C[C@H]1CN: 0.0

## C11H14O4 (±0.2 kcal/mol)

CC(=O)[C@H](O)[C@H](O)COc1ccccc1: 0.7
CC(=O)[C@H](O)[C@@H](O)COc1ccccc1: 0.0